Computed reaction enthalpies from bond strengths (gas phase, 298.15 K, bond dissociation enthalpies in kcal/mol, machine-learned potential, ±0.6 kcal/mol):

COC(=O)CC(=O)c1cccc(C(F)(F)F)c1 + hydrogen, [H][H] → methyl formate, COC=O + CC(=O)c1cccc(C(F)(F)F)c1; broken C-C in COC(=O)CC(=O)c1cccc(C(F)(F)F)c1 86.1, H-H in hydrogen, [H][H] 104.1; formed C-H in methyl formate, COC=O 99.4, C-H in CC(=O)c1cccc(C(F)(F)F)c1 96.7; ΔH 190.2 - 196.1 = -5.9 kcal/mol